## Enthalpies of isomers, computed (gas phase, 298.15 K)

### C9H10O2 (±0.2 kcal/mol)

isomer,relative enthalpy (kcal/mol)
C=CC(=O)/C=C/[C@H](O)C#CC,0.0
C=CC(=O)/C=C\[C@H](O)C#CC,0.5

### C10H16Cl2O4 (±0.3 kcal/mol)

isomer,relative enthalpy (kcal/mol)
O=C(O)[C@H]1[C@H](Cl)[C@@H](Cl)CO[C@@H]1CCCCO,0.0
O=C(O)[C@H]1[C@H](Cl)[C@H](Cl)CO[C@H]1CCCCO,2.1
O=C(O)[C@H]1[C@H](Cl)[C@@H](Cl)CO[C@H]1CCCCO,3.2

### C6H8BF3O4 (±0.6 kcal/mol)

isomer,relative enthalpy (kcal/mol)
O=C1[C@H](B(O)O)CC[C@@H]1OC(F)(F)F,0.0
C=C[C@H](OC(=O)CC(F)(F)F)B(O)O,10.9
C=C[C@H](O/C=C\B(O)O)OC(F)(F)F,32.5
C=C(CO/C=C/B(O)O)OC(F)(F)F,36.3

### C9H14O2 (±0.2 kcal/mol)

isomer,relative enthalpy (kcal/mol)
CC(=O)/C(=C\CCO)C1CC1,0.0
CC(=O)/C(=C/CCO)C1CC1,1.0

### C13H13NO2 (±0.3 kcal/mol)

isomer,relative enthalpy (kcal/mol)
C=CC[C@H]1C(=O)NC(=O)[C@@H]1c1ccccc1,0.0
C=CC[C@H]1C(=O)NC(=O)[C@H]1c1ccccc1,1.7

### C11H18O (±0.2 kcal/mol)

isomer,relative enthalpy (kcal/mol)
C=CO[C@H](/C=C/C1CCC1)CC,0.0
C=CO[C@H](/C=C\C1CCC1)CC,0.7

### C5H10F2O4S (±0.5 kcal/mol)

isomer,relative enthalpy (kcal/mol)
CS(=O)(=O)[C@H](O)[C@@H](O)CC(F)F,0.0
CO[C@](O)(CS(C)(=O)=O)C(F)F,6.8
CS(=O)(=O)COCOCC(F)F,24.8

### C5H8O3S (±0.19 kcal/mol)

isomer,relative enthalpy (kcal/mol)
O=C1O[C@H](CO)C[C@@H]1S,0.0
O=C1O[C@H](CO)C[C@H]1S,0.1